**Geometry (calculated, isolated molecules, Å, at the energy minimum)**

**CSCC[C@@H]1CC[C@@H]2C[C@H](OC(F)(F)F)C[C@H](C(C)(C)C)C[C@H]2C1, C19H33F3OS**

57
C19H33F3OS
C 1.82 0.25 0.38
H -2.27 -3.71 1.46
H -0.05 2.92 -0.29
H 2.24 -0.13 1.31
C 3.25 3.80 1.07
H -1.02 -4.86 1.90
H 1.47 -3.05 1.40
C 2.41 2.54 1.26
H 0.38 -1.43 1.72
H 2.79 2.01 2.13
H 2.04 1.58 -2.06
H 0.06 1.07 1.28
H 1.41 5.96 1.61
F -5.48 -0.36 -2.89
C 2.45 1.60 0.05
H -2.20 1.57 -1.50
H -0.44 -5.47 -0.51
H 1.27 -4.73 0.90
H -1.23 -0.79 1.54
C 1.78 2.20 -1.20
H 4.28 3.53 0.85
H -2.25 0.95 0.14
C -0.31 -1.00 0.99
C 0.26 2.24 -1.09
H 0.09 0.20 -1.61
F -3.83 -1.59 -3.50
C -1.82 0.78 -0.85
H 2.18 3.19 -1.41
H -0.36 -4.19 -1.72
S 3.34 4.86 2.53
C -0.65 -2.03 -0.11
H -2.75 -1.73 0.28
C -1.20 -3.83 1.61
H 1.38 2.83 1.49
H -1.88 -4.54 -0.89
C 1.09 -3.70 0.61
H -1.85 -0.67 -2.40
C 0.29 0.32 0.51
H 1.60 6.22 3.35
H 2.07 -0.48 -0.40
O -3.75 -0.43 -1.61
C -0.41 -3.49 0.35
C -2.31 -0.54 -1.42
H 3.51 1.43 -0.19
H 2.89 4.40 0.24
H -0.90 -3.20 2.45
C -2.09 -1.79 -0.59
H -2.44 -2.62 -1.20
C -4.17 -0.46 -2.87
H 0.02 -1.88 -0.96
H 0.93 4.69 2.77
H -0.16 2.63 -2.01
C -0.80 -4.47 -0.76
F -3.66 0.54 -3.61
C -0.29 0.84 -0.81
H 1.66 -3.49 -0.30
C 1.65 5.48 2.56

Rotational constants (GHz): 0.276, 0.101, 0.081

**CSCC[C@@H]1CO[C@@]2(NCc3ccccc3)O[C@@H]12, C14H19NO2S**

37
C14H19NO2S
C -1.09 -0.18 -1.52
H 0.45 -4.13 -0.39
H 1.93 4.46 -0.30
C 1.44 4.19 -1.23
C -1.45 -1.55 -1.21
S 0.93 2.47 -1.20
H -0.07 -2.50 2.48
N -0.66 -2.70 -1.37
C 2.60 -0.63 0.41
H -0.90 -3.52 0.58
H -2.31 1.55 -1.07
C 2.49 -0.39 1.78
C 1.53 -1.07 2.52
H -0.14 0.10 -1.97
C -0.20 2.57 0.20
C -0.11 -3.23 -0.13
H -0.96 3.32 -0.02
C 0.69 -1.98 1.90
C 1.77 -1.56 -0.20
H 1.84 -1.74 -1.26
H 3.14 0.34 2.26
H 2.15 4.30 -2.05
H -3.80 -0.19 -0.61
H 0.37 2.91 1.07
H 1.44 -0.88 3.58
H -1.46 1.40 1.44
H 3.33 -0.09 -0.17
C -2.89 -0.26 -0.02
H -3.12 -0.10 1.03
O -2.35 -1.59 -0.15
H -0.12 0.49 0.77
O -1.97 -0.97 -2.38
C -1.82 0.72 -0.56
H -1.20 -3.40 -1.87
C -0.88 1.24 0.53
H 0.59 4.84 -1.41
C 0.80 -2.24 0.54

Rotational constants (GHz): 0.471, 0.352, 0.255

**CSCCN(O[Si](C)(C)C)C1(/C=N/O)CCCC1, C12H26N2O2SSi**

44
C12H26N2O2SSi
H -3.97 0.05 -0.06
N 1.85 2.16 1.91
H 4.26 1.87 -0.28
H -1.30 -1.34 3.78
C -3.58 -0.79 -0.64
H 1.48 -1.24 1.53
C 2.72 0.33 -0.01
H -2.44 1.97 -2.03
H 1.08 0.82 -2.14
H -1.24 1.28 -3.12
H 4.01 0.85 -1.68
H 2.74 -0.65 -0.48
H -1.07 -2.68 -1.62
H 2.67 2.68 -2.42
H -2.50 -2.46 3.11
C -1.56 -2.39 3.65
H 2.09 3.27 3.38
H -0.19 -1.56 -2.66
C 0.94 1.75 1.12
C 0.42 -1.08 1.29
H 0.25 2.19 -1.38
C -2.15 1.06 -2.56
C -0.28 -2.42 1.21
S -0.27 -3.30 2.79
O -0.99 0.12 -0.07
N 0.36 -0.37 0.01
C -1.17 -1.81 -2.27
H -4.30 -1.02 -1.42
C 3.50 1.36 -0.87
H -2.94 0.83 -3.28
Si -1.92 -0.36 -1.38
H -3.51 -1.65 0.03
H -0.09 2.09 1.23
H -0.01 -0.46 2.09
H 2.39 3.22 -0.77
O 1.32 3.05 2.85
H 0.23 -3.07 0.50
H -1.82 -2.09 -3.11
H -1.68 -2.85 4.63
H -1.31 -2.30 0.89
C 1.14 1.56 -1.33
H 3.12 0.25 0.99
C 2.45 2.34 -1.41
C 1.26 0.80 -0.01

Rotational constants (GHz): 0.344, 0.267, 0.192

**CSCCO[C@@H]1C[C@@H](CO)C[C@H](C(N)=O)C1, C11H21NO3S**

37
C11H21NO3S
C -4.53 0.62 2.46
O 3.41 -2.16 0.14
C 2.43 -0.02 -1.53
H -4.30 1.41 1.75
O -0.67 -0.58 -3.63
H -0.88 0.96 -1.55
H -0.10 2.13 0.54
C -1.70 0.11 0.83
H 1.88 -2.46 2.01
H 3.01 -0.85 -1.92
H 1.07 -0.95 1.81
H 1.00 0.52 -3.84
H 1.32 -1.21 -3.67
H 2.77 0.90 -2.02
S -4.02 -1.00 1.87
H 3.73 0.40 0.11
C 0.35 1.18 0.22
N 1.91 -1.51 1.70
C -2.23 -0.80 1.92
C 0.94 -0.19 -1.82
H 2.22 2.15 0.28
H -5.61 0.58 2.60
H -2.10 1.12 0.94
H 1.90 1.17 1.70
H 0.57 1.92 -1.77
H -1.81 -1.80 1.80
H 0.58 -1.09 -1.30
O -0.29 0.13 0.95
H -4.06 0.84 3.42
C 1.82 1.19 0.61
H -1.93 -0.43 2.90
H -2.01 -0.28 -0.14
C 0.70 -0.38 -3.31
C 0.18 1.02 -1.29
C 2.69 0.10 -0.02
H -0.91 -1.46 -3.33
C 2.68 -1.30 0.60

Rotational constants (GHz): 0.606, 0.253, 0.213

**CSCCOc1ccc(S)c2nonc12, C9H10N2O2S2**

25
C9H10N2O2S2
S 1.52 -2.24 4.56
N -1.29 -0.74 4.11
C 1.15 -0.50 0.88
H 1.07 1.41 -1.13
H 0.24 0.27 -5.62
C -0.87 -0.05 2.04
O -2.33 -0.04 3.58
H -0.86 2.71 -1.94
H 1.80 -0.43 0.02
H -1.67 1.24 -2.47
H 0.35 -0.10 -1.74
C 0.92 -1.37 3.17
H -1.24 0.06 -4.67
S 0.13 1.89 -3.91
C 1.64 -1.21 2.02
C -0.38 -0.76 3.17
C -0.17 0.26 -4.61
H 2.63 -1.64 1.96
N -2.08 0.39 2.31
C -0.70 1.70 -2.33
C 0.12 0.90 -1.35
H 0.33 -0.53 -4.05
H 0.42 -2.08 5.30
O -0.65 0.78 -0.16
C -0.09 0.09 0.85

Rotational constants (GHz): 1.109, 0.189, 0.166